Conformers (computed, gas phase, atoms numbered as in the SMILES, hydrogens last, machine-learned potential, ±0.1 kcal/mol)

**CC#CCC(=O)CCC(C)=O**

conformer  shape                                                                     relative energy (kcal/mol)
1          C3-C4-C5-O6 -136°; C4-C5-C7-C8 154°; C5-C7-C8-C9 -64°; C7-C8-C9-C10 172°  0.00
2          C3-C4-C5-O6 161°; C4-C5-C7-C8 -177°; C5-C7-C8-C9 -68°; C7-C8-C9-C10 152°  0.67
3          C3-C4-C5-O6 159°; C4-C5-C7-C8 -175°; C5-C7-C8-C9 -68°; C7-C8-C9-C10 150°  0.68
4          C3-C4-C5-O6 10°; C4-C5-C7-C8 -148°; C5-C7-C8-C9 64°; C7-C8-C9-C10 -172°   1.17
5          C3-C4-C5-O6 -11°; C4-C5-C7-C8 149°; C5-C7-C8-C9 -65°; C7-C8-C9-C10 173°   1.20

**CC#CC(=C=O)CC(C)C**

conformer  shape                                relative energy (kcal/mol)
1          C3-C4-C7-C8 62°; C4-C7-C8-C9 -172°   0.00
2          C3-C4-C7-C8 84°; C4-C7-C8-C9 -59°    1.03
3          C3-C4-C7-C8 -85°; C4-C7-C8-C9 -178°  1.07

**CC(=O)O[C@@](N)(C#N)CC1CC1**

conformer  shape                                                                                                                           relative energy (kcal/mol)
1          C1-C2-O4-C5 -178°; C2-O4-C5-N6 -60°; O4-C5-N6-H16 -66°; O4-C5-C9-C10 66°; C5-C9-C10-C11 159°; hydrogen bond N6-H···O3 2.23 Å    0.00
2          C1-C2-O4-C5 179°; C2-O4-C5-N6 -60°; O4-C5-N6-H16 78°; O4-C5-C9-C10 -178°; C5-C9-C10-C11 -90°; hydrogen bond N6-H···O3 2.26 Å    0.40
3          C1-C2-O4-C5 -177°; C2-O4-C5-N6 -61°; O4-C5-N6-H16 -63°; O4-C5-C9-C10 -55°; C5-C9-C10-C11 -155°; hydrogen bond N6-H···O3 2.24 Å  0.41
4          C1-C2-O4-C5 175°; C2-O4-C5-N6 61°; O4-C5-N6-H16 58°; O4-C5-C9-C10 -46°; C5-C9-C10-C11 165°; hydrogen bond N6-H···O3 2.27 Å      0.83
5          C1-C2-O4-C5 -177°; C2-O4-C5-N6 -61°; O4-C5-N6-H16 59°; O4-C5-C9-C10 -59°; C5-C9-C10-C11 158°; hydrogen bond N6-H···O3 2.24 Å    0.89

**N#CC[C@@H]1COC(=O)[C@@H]1c1ccc(Cl)cc1**

conformer  shape                                  relative energy (kcal/mol)
1          C2-C3-C4-C5 -65°; C7-C9-C10-C11 -21°   0.00
2          C2-C3-C4-C5 -177°; C7-C9-C10-C11 150°  0.21
3          C2-C3-C4-C5 -60°; C7-C9-C10-C11 -33°   0.88
4          C2-C3-C4-C5 53°; C7-C9-C10-C11 -24°    1.62

**N#CC[C@@H]1COC(=O)[C@H]1c1ccc(Cl)cc1**

conformer  shape                                 relative energy (kcal/mol)
1          C2-C3-C4-C5 62°; C7-C9-C10-C11 -142°  0.00
2          C2-C3-C4-C5 -61°; C7-C9-C10-C11 46°   0.88
3          C2-C3-C4-C5 177°; C7-C9-C10-C11 18°   1.34
4          C2-C3-C4-C5 -65°; C7-C9-C10-C11 16°   1.71
5          C2-C3-C4-C5 -65°; C7-C9-C10-C11 104°  2.21

**CP(C)[C@@]1(Cl)CN[C@@H](/C(=N\c2ccoc2)[N+](=O)[O-])[C@@H]1Br**

conformer  shape                                                                          relative energy (kcal/mol)
1          C1-P2-C4-Cl5 40°; N7-C8-C9-N10 -125°; C9-N10-C11-C12 146°; C8-C9-N16-O17 40°   0.00
2          C1-P2-C4-Cl5 45°; N7-C8-C9-N10 -94°; C9-N10-C11-C12 -151°; C8-C9-N16-O17 -43°  0.70
3          C1-P2-C4-Cl5 41°; N7-C8-C9-N10 69°; C9-N10-C11-C12 133°; C8-C9-N16-O17 38°     2.04
4          C1-P2-C4-Cl5 -80°; N7-C8-C9-N10 69°; C9-N10-C11-C12 130°; C8-C9-N16-O17 -144°  3.26